Enthalpies of homolysis, calculated (isolated molecules, 298.15 K, ±2 kJ/mol):

C=CCC(=O)N(C)CF

bond  radicals formed                            enthalpy of homolysis (kJ/mol)
C-C   allyl radical ([CH2]C=C) + CN([C]=O)CF     296.7
C-H   C=C[CH]C(=O)N(C)CF + hydrogen atom ([H])   344.1
C-N   C=CC[C]=O + C[N]CF                         383.3
C-N   C=CCC(=O)[N]CF + methyl radical ([CH3])    384.1
C-H   [CH2]N(CF)C(=O)CC=C + hydrogen atom ([H])  397.7
C-N   C=CCC(=O)[N]C + [CH2]F                     401.8
C-C   vinyl radical ([CH]=C) + [CH2]C(=O)N(C)CF  404.1
C-H   C=CCC(=O)N(C)[CH]F + hydrogen atom ([H])   411.0
C-H   C=[C]CC(=O)N(C)CF + hydrogen atom ([H])    450.3
C-F   [CH2]N(C)C(=O)CC=C + fluorine atom ([F])   453.5
C-H   [CH]=CCC(=O)N(C)CF + hydrogen atom ([H])   465.1

C1NCC2CNSC2N1

bond  radicals formed                         enthalpy of homolysis (kJ/mol)
N-H   C1NCC2C[N]SC2N1 + hydrogen atom ([H])   328.4
C-H   [CH]1NCC2CNSC2N1 + hydrogen atom ([H])  377.6
C-H   [CH]1NCNC2SNCC12 + hydrogen atom ([H])  379.5
C-H   C1NCC2CNS[C]2N1 + hydrogen atom ([H])   379.6
C-H   [CH]1NSC2NCNCC12 + hydrogen atom ([H])  392.6
N-H   C1[N]C2SNCC2CN1 + hydrogen atom ([H])   400.2
N-H   C1[N]CC2CNSC2N1 + hydrogen atom ([H])   401.1
C-H   C1NC[C]2CNSC2N1 + hydrogen atom ([H])   412.1

O=[N+]([O-])C1(O)CCOC1

bond  radicals formed                                  enthalpy of homolysis (kJ/mol)
C-N   O=[N+][O-] + O[C]1CCOC1                          259.3
C-H   O=[N+]([O-])C1(O)[CH]OCC1 + hydrogen atom ([H])  387.3
C-O   O=[N+]([O-])[C]1CCOC1 + hydroxyl radical ([OH])  395.6
C-H   O=[N+]([O-])C1(O)C[CH]OC1 + hydrogen atom ([H])  399.5
C-H   O=[N+]([O-])C1(O)[CH]COC1 + hydrogen atom ([H])  419.0
O-H   [O]C1([N+](=O)[O-])CCOC1 + hydrogen atom ([H])   445.6

C#CCCC=NC

bond  radicals formed                      enthalpy of homolysis (kJ/mol)
C-C   C#C[CH2] + [CH2]C=NC                 284.5
C-N   C#CCCC=[N] + methyl radical ([CH3])  313.7
C-H   C#CC[CH]C=NC + hydrogen atom ([H])   371.9
C-H   C#CCCC=N[CH2] + hydrogen atom ([H])  374.2
C-H   C#C[CH]CC=NC + hydrogen atom ([H])   375.5
C-C   C#CC[CH2] + [CH]=NC                  381.6
C-H   C#CCC[C]=NC + hydrogen atom ([H])    405.3
C-C   [C]#C + [CH2]CC=NC                   528.0
C-H   [C]#CCCC=NC + hydrogen atom ([H])    557.0

COCC[SiH2]CF

bond  radicals formed                          enthalpy of homolysis (kJ/mol)
C-O   methyl radical ([CH3]) + [O]CC[SiH2]CF   353.3
C-O   methoxy radical (C[O]) + [CH2]C[SiH2]CF  353.9
C-Si  COCC[SiH2] + [CH2]F                      355.2
C-C   [CH2]OC + [CH2][SiH2]CF                  356.2
C-Si  [CH2]COC + FC[SiH2]                      374.6
Si-H  COCC[SiH]CF + hydrogen atom ([H])        389.8
C-H   CO[CH]C[SiH2]CF + hydrogen atom ([H])    395.2
C-H   COCC[SiH2][CH]F + hydrogen atom ([H])    398.2
C-H   [CH2]OCC[SiH2]CF + hydrogen atom ([H])   403.5
C-H   COC[CH][SiH2]CF + hydrogen atom ([H])    408.0
C-F   [CH2][SiH2]CCOC + fluorine atom ([F])    438.9

NCC(=O)C=CCCl

bond  radicals formed                           enthalpy of homolysis (kJ/mol)
C-Cl  [CH2]C=CC(=O)CN + chlorine atom ([Cl])    276.5
C-H   N[CH]C(=O)C=CCCl + hydrogen atom ([H])    311.0
C-C   [CH2]N + O=[C]C=CCCl                      324.4
C-N   amino radical ([NH2]) + [CH2]C(=O)C=CCCl  335.5
C-H   NCC(=O)C=C[CH]Cl + hydrogen atom ([H])    338.2
C-C   NC[C]=O + [CH]=CCCl                       402.5
C-C   [CH]=CC(=O)CN + [CH2]Cl                   413.3
N-H   [NH]CC(=O)C=CCCl + hydrogen atom ([H])    420.0
C-H   NCC(=O)C=[C]CCl + hydrogen atom ([H])     459.7
C-H   NCC(=O)[C]=CCCl + hydrogen atom ([H])     460.3